## Conformers (computed, gas phase, atoms numbered as in the SMILES, hydrogens last, ±0.4 kJ/mol)

### COC(=O)N(N)[C@@]1(Cl)OC[C@@]2(Br)SCC[C@@H]2[C@@H]1C#N

conformer: shape | energy above the lowest (kJ/mol)
1: C1-O2-C3-O4 1°; O2-C3-N5-N6 -12°; C3-N5-N6-H23 57°; C3-N5-C7-Cl8 72°; N5 on C7 axial; Cl8 on C7 equatorial; Br12 on C11 axial; S13 on C11 equatorial; C15 on C16 equatorial; C18 on C17 axial | 0.0
2: C1-O2-C3-O4 -1°; O2-C3-N5-N6 10°; C3-N5-N6-H23 53°; C3-N5-C7-Cl8 -73°; N5 on C7 axial; Cl8 on C7 equatorial; Br12 on C11 axial; S13 on C11 equatorial; C15 on C16 equatorial; C18 on C17 axial | 1.4
3: C1-O2-C3-O4 4°; O2-C3-N5-N6 171°; C3-N5-N6-H23 50°; C3-N5-C7-Cl8 53°; N5 on C7 axial; Cl8 on C7 equatorial; Br12 on C11 axial; S13 on C11 equatorial; C15 on C16 equatorial; C18 on C17 axial | 4.5

### COC(=O)N(N)[C@@]1(Cl)OC[C@@]2(Br)SCC[C@@H]2[C@H]1C#N

1: C1-O2-C3-O4 -3°; O2-C3-N5-N6 -174°; C3-N5-N6-H23 60°; C3-N5-C7-Cl8 -56°; N5 on C7 axial; Cl8 on C7 equatorial; Br12 on C11 axial; S13 on C11 equatorial; C15 on C16 equatorial; C18 on C17 equatorial | 0.0
2: C1-O2-C3-O4 12°; O2-C3-N5-N6 -173°; C3-N5-N6-H23 67°; C3-N5-C7-Cl8 78°; N5 on C7 axial; Cl8 on C7 equatorial; Br12 on C11 axial; S13 on C11 equatorial; C15 on C16 equatorial; C18 on C17 equatorial | 11.8
3: C1-O2-C3-O4 0°; O2-C3-N5-N6 0°; C3-N5-N6-H23 58°; C3-N5-C7-Cl8 101°; N5 on C7 axial; Cl8 on C7 equatorial; Br12 on C11 axial; S13 on C11 equatorial; C15 on C16 equatorial; C18 on C17 equatorial | 13.8
4: C1-O2-C3-O4 -2°; O2-C3-N5-N6 -27°; C3-N5-N6-H23 -36°; C3-N5-C7-Cl8 -173° | 23.6